Calculated proton affinities (isolated molecules, 298.15 K, ±0.5 kcal/mol)

C#CC=COCc1ccc(C#N)cc1

ion formed	atom	proton affinity (kcal/mol)
C#CC=COCc1ccc(C#[NH+])cc1	N	195.8
C#CC=C[OH+]Cc1ccc(C#N)cc1	O	186.5

COCC#CCC(=O)O

ion formed	atom	proton affinity (kcal/mol)
C[OH+]CC#CCC(=O)O	O	203.2
COCC#CCC(O)=[OH+]	O	201.3

NCCCC(Cl)c1ccco1

ion formed	atom	proton affinity (kcal/mol)
[NH3+]CCCC(Cl)c1ccco1	N	228.9